**Calculated deprotonation enthalpies (gas phase, 298.15 K, machine-learned potential, ±2 kJ/mol)**

COC(=O)CSC12CCCC1(OC(F)(F)F)CC(NN)C2

ion formed,atom,deprotonation enthalpy (kJ/mol)
COC(=O)[CH-]SC12CCCC1(OC(F)(F)F)CC(NN)C2,C,1452.5
COC(=O)CSC12CCCC1(OC(F)(F)F)CC([N-]N)C2,N,1570.2
COC(=O)CSC12CCCC1(OC(F)(F)F)CC(N[NH-])C2,N,1613.5

C=C(C)CC(O)(C#N)C(F)F

ion formed,atom,deprotonation enthalpy (kJ/mol)
C=C(C)CC([O-])(C#N)C(F)F,O,1434.0

CC(=O)OCCCCCCl

ion formed,atom,deprotonation enthalpy (kJ/mol)
[CH2-]C(=O)OCCCCCCl,C,1527.6

CCC(O)(CC(F)(F)F)OC

ion formed,atom,deprotonation enthalpy (kJ/mol)
CCC([O-])(CC(F)(F)F)OC,O,1482.2

NC(=O)c1ccc(Br)cc1C(=O)O

ion formed,atom,deprotonation enthalpy (kJ/mol)
NC(=O)c1ccc(Br)cc1C(=O)[O-],O,1342.3